**Bond lengths and angles (computed, isolated molecules, atoms numbered as in the SMILES, hydrogens last)**

**O=C(O[C@H]1CC[C@@H]2CCCC[C@]23NCC[C@@H]3O1)[C@H]1CCCN1**

bond: length (Å)
- O1=C2: 1.203
- C2-O3: 1.346
- O3-C4: 1.429
- C4-C5: 1.505
- C5-C6: 1.521
- C6-C7: 1.532
- C7-C8: 1.538
- C8-C9: 1.521
- C9-C10: 1.520
- C10-C11: 1.519
- C11-C12: 1.546
- C12-N13: 1.469
- N13-C14: 1.462
- C14-C15: 1.531
- C15-C16: 1.541
- C16-O17: 1.423
- C2-C18: 1.505
- C18-C19: 1.534
- C19-C20: 1.546
- C20-C21: 1.535
- C21-N22: 1.458
- O17-C4: 1.398
- N22-C18: 1.449
- C12-C7: 1.544
- C16-C12: 1.550

angle: value (degrees)
- O1-C2-O3: 124.7
- O1-C2-C18: 124.9
- O3-C2-C18: 110.4
- C2-O3-C4: 116.9
- O3-C4-C5: 106.4
- O3-C4-O17: 106.1
- C5-C4-O17: 110.5
- C4-C5-C6: 112.4
- C5-C6-C7: 117.7
- C6-C7-C8: 106.5
- C6-C7-C12: 114.9
- C8-C7-C12: 110.7
- C7-C8-C9: 114.8
- C8-C9-C10: 110.3

**O=C(S)CCC(=O)C(F)(F)F**

bond: length (Å)
- O1=C2: 1.203
- C2-S3: 1.780
- C2-C4: 1.514
- C4-C5: 1.515
- C5-C6: 1.506
- C6=O7: 1.201
- C6-C8: 1.543
- C8-F9: 1.318
- C8-F10: 1.334
- C8-F11: 1.340

angle: value (degrees)
- O1-C2-S3: 123.3
- O1-C2-C4: 123.5
- S3-C2-C4: 113.3
- C2-C4-C5: 111.0
- C4-C5-C6: 111.3
- C5-C6-O7: 124.9
- C5-C6-C8: 115.4
- O7-C6-C8: 119.8
- C6-C8-F9: 112.1
- C6-C8-F10: 110.2
- C6-C8-F11: 109.6
- F9-C8-F10: 108.7
- F9-C8-F11: 108.5
- F10-C8-F11: 107.7

**CP(C)[P@H]Cc1ccc(F)cc1**

bond: length (Å)
- C1-P2: 1.842
- P2-C3: 1.843
- P2-P4: 2.196
- P4-C5: 1.865
- C5-C6: 1.498
- C6:C7: 1.395
- C7:C8: 1.391
- C8:C9: 1.382
- C9-F10: 1.344
- C9:C11: 1.384
- C11:C12: 1.389
- C12:C6: 1.396

angle: value (degrees)
- C1-P2-C3: 99.2
- C1-P2-P4: 103.5
- C3-P2-P4: 97.2
- P2-P4-C5: 100.8
- P4-C5-C6: 115.7
- C5-C6-C7: 120.8
- C5-C6-C12: 120.6
- C7-C6-C12: 118.5
- C6-C7-C8: 121.2
- C7-C8-C9: 118.5
- C8-C9-F10: 119.0
- C8-C9-C11: 122.1
- F10-C9-C11: 118.8
- C9-C11-C12: 118.5

**c1nncc2c1CC2**

bond: length (Å)
- C1:N2: 1.341
- N2:N3: 1.333
- N3:C4: 1.341
- C4:C5: 1.383
- C5:C6: 1.377
- C6-C7: 1.517
- C7-C8: 1.577
- C6:C1: 1.383
- C8-C5: 1.517

angle: value (degrees)
- N2-C1-C6: 119.7
- C1-N2-N3: 121.2
- N2-N3-C4: 121.2
- N3-C4-C5: 119.7
- C4-C5-C6: 119.1
- C4-C5-C8: 147.1
- C6-C5-C8: 93.8
- C5-C6-C7: 93.8
- C5-C6-C1: 119.1
- C7-C6-C1: 147.1
- C6-C7-C8: 86.2
- C7-C8-C5: 86.2

**C[Si](C)(C)CC(=O)/N=C/c1ccc(F)cc1**

bond: length (Å)
- C1-Si2: 1.864
- Si2-C3: 1.862
- Si2-C4: 1.866
- Si2-C5: 1.899
- C5-C6: 1.488
- C6=O7: 1.213
- C6-N8: 1.423
- N8=C9: 1.277
- C9-C10: 1.462
- C10:C11: 1.399
- C11:C12: 1.385
- C12:C13: 1.388
- C13-F14: 1.340
- C13:C15: 1.382
- C15:C16: 1.390
- C16:C10: 1.395

angle: value (degrees)
- C1-Si2-C3: 110.6
- C1-Si2-C4: 110.4
- C1-Si2-C5: 109.7
- C3-Si2-C4: 110.9
- C3-Si2-C5: 108.1
- C4-Si2-C5: 107.0
- Si2-C5-C6: 111.3
- C5-C6-O7: 124.2
- C5-C6-N8: 113.5
- O7-C6-N8: 122.1
- C6-N8-C9: 115.3
- N8-C9-C10: 122.6
- C9-C10-C11: 121.4
- C9-C10-C16: 119.1

**C[Si](C)(C)CC(=O)/N=C\c1ccc(F)cc1**

bond: length (Å)
- C1-Si2: 1.864
- Si2-C3: 1.867
- Si2-C4: 1.862
- Si2-C5: 1.899
- C5-C6: 1.494
- C6=O7: 1.213
- C6-N8: 1.402
- N8=C9: 1.271
- C9-C10: 1.473
- C10:C11: 1.398
- C11:C12: 1.387
- C12:C13: 1.383
- C13-F14: 1.339
- C13:C15: 1.385
- C15:C16: 1.388
- C16:C10: 1.400

angle: value (degrees)
- C1-Si2-C3: 110.1
- C1-Si2-C4: 110.8
- C1-Si2-C5: 109.6
- C3-Si2-C4: 111.0
- C3-Si2-C5: 106.8
- C4-Si2-C5: 108.4
- Si2-C5-C6: 112.3
- C5-C6-O7: 124.0
- C5-C6-N8: 114.1
- O7-C6-N8: 121.4
- C6-N8-C9: 125.4
- N8-C9-C10: 129.8
- C9-C10-C11: 116.8
- C9-C10-C16: 124.2